Computed positions (Å), relaxed molecules. Atoms in the order of the SMILES, hydrogens last

C=C[C@@H](S/C=C/C(F)(F)F)B(O)O:

Bonds of each atom but hydrogen, with their lengths:
C1: C2 1.333, H14 1.081, H15 1.082
C2: C1 1.333, C3 1.495, H16 1.084
C3: C2 1.495, S4 1.829, B11 1.586, H17 1.090
S4: C3 1.829, C5 1.739
C5: S4 1.739, C6 1.334, H18 1.084
C6: C5 1.334, C7 1.486, H19 1.080
C7: C6 1.486, F8 1.342, F9 1.335, F10 1.343
F8: C7 1.342
F9: C7 1.335
F10: C7 1.343
B11: C3 1.586, O12 1.360, O13 1.362
O12: B11 1.360, H20 0.958
O13: B11 1.362, H21 0.958

Angles: C1–C2–C3 124°, C2–C3–S4 111°, C2–C3–B11 112°, S4–C3–B11 107°, C3–S4–C5 100°, S4–C5–C6 123°, C5–C6–C7 122°, C6–C7–F8 111°, C6–C7–F9 113°, C6–C7–F10 112°, F8–C7–F9 107°, F8–C7–F10 106°, F9–C7–F10 107°, C3–B11–O12 118°, C3–B11–O13 117°, O12–B11–O13 125°

C3 [C@@H]: H17, S4, B11 clockwise seen from C2
C5=C6 E: S4 and C7 on opposite sides

atom x y z
C1 1.620 -1.791 0.774
C2 1.617 -0.464 0.646
C3 1.125 0.247 -0.574
S4 -0.299 1.320 -0.167
C5 -1.460 0.112 0.297
C6 -2.771 0.345 0.372
C7 -3.725 -0.688 0.853
F8 -4.680 -0.933 -0.057
F9 -3.136 -1.854 1.130
F10 -4.361 -0.292 1.967
B11 2.237 1.189 -1.199
O12 2.615 0.948 -2.483
O13 2.747 2.165 -0.397
H14 1.991 -2.267 1.671
H15 1.261 -2.432 -0.021
H16 1.975 0.168 1.451
H17 0.800 -0.469 -1.329
H18 -1.052 -0.852 0.577
H19 -3.217 1.292 0.105
H20 3.295 1.528 -2.828
H21 3.418 2.724 -0.790

CC(=O)CC(O)(O)c1ccco1:

Bonds of each atom but hydrogen, with their lengths:
C1: C2 1.497, H13 1.090, H14 1.085, H15 1.090
C2: C1 1.497, O3 1.217, C4 1.516
O3: C2 1.217
C4: C2 1.516, C5 1.531, H16 1.087, H17 1.089
C5: C4 1.531, O6 1.417, O7 1.392, C8 1.496
O6: C5 1.417, H18 0.961
O7: C5 1.392, H19 0.970
C8: C5 1.496, C9 1.355, O12 1.361
C9: C8 1.355, C10 1.433, H20 1.074
C10: C9 1.433, C11 1.354, H21 1.076
C11: C10 1.354, O12 1.361, H22 1.074
O12: C8 1.361, C11 1.361

Angles: C1–C2–O3 122°, C1–C2–C4 118°, O3–C2–C4 120°, C2–C4–C5 109°, C4–C5–O6 104°, C4–C5–O7 112°, C4–C5–C8 112°, O6–C5–O7 112°, O6–C5–C8 111°, O7–C5–C8 106°, C5–C8–C9 133°, C5–C8–O12 117°, C9–C8–O12 111°, C8–C9–C10 106°, C9–C10–C11 106°, C10–C11–O12 111°, C8–O12–C11 106°

atom x y z
C1 -0.348 1.708 2.976
C2 -0.437 1.855 1.489
O3 -1.148 2.688 0.959
C4 0.375 0.899 0.638
C5 -0.563 0.116 -0.285
O6 -1.465 -0.530 0.597
O7 -1.231 0.942 -1.184
C8 0.180 -0.881 -1.117
C9 0.304 -1.049 -2.456
C10 1.146 -2.195 -2.632
C11 1.464 -2.623 -1.387
O12 0.884 -1.832 -0.444
H13 -0.698 0.710 3.240
H14 -0.951 2.463 3.469
H15 0.692 1.783 3.295
H16 0.937 0.198 1.250
H17 1.065 1.472 0.020
H18 -2.120 -0.973 0.051
H19 -1.464 1.749 -0.698
H20 -0.148 -0.429 -3.207
H21 1.466 -2.639 -3.558
H22 2.060 -3.435 -1.015